Conformers, computed (isolated molecules, atoms numbered as in the SMILES, hydrogens last, ±0.004 eV):

C=C(/C=C/c1ccccc1)OC(C)=O

conformer	shape	ΔE (eV)
1	C1-C2-C3-C4 175°; C3-C4-C5-C6 -8°; C1-C2-O11-C12 99°; C2-O11-C12-C13 176°	0.000
2	C1-C2-C3-C4 180°; C3-C4-C5-C6 -179°; C1-C2-O11-C12 -45°; C2-O11-C12-C13 -179°	0.019
3	C1-C2-C3-C4 34°; C3-C4-C5-C6 13°; C1-C2-O11-C12 114°; C2-O11-C12-C13 179°	0.094

COC(=O)/C=C/C=N/c1ccc(C#N)cc1

conformer	shape	ΔE (eV)
1	C1-O2-C3-O4 0°; O2-C3-C5-C6 180°; C5-C6-C7-N8 -180°; C7-N8-C9-C10 45°	0.000
2	C1-O2-C3-O4 0°; O2-C3-C5-C6 1°; C5-C6-C7-N8 -180°; C7-N8-C9-C10 -138°	0.017
3	C1-O2-C3-O4 0°; O2-C3-C5-C6 0°; C5-C6-C7-N8 -3°; C7-N8-C9-C10 -44°	0.125
4	C1-O2-C3-O4 0°; O2-C3-C5-C6 -179°; C5-C6-C7-N8 2°; C7-N8-C9-C10 90°	0.148

COC(=O)/C=C\C=N\c1ccc(C#N)cc1

conformer	shape	ΔE (eV)
1	C1-O2-C3-O4 0°; O2-C3-C5-C6 175°; C5-C6-C7-N8 176°; C7-N8-C9-C10 40°	0.000
2	C1-O2-C3-O4 0°; O2-C3-C5-C6 180°; C5-C6-C7-N8 180°; C7-N8-C9-C10 92°	0.069
3	C1-O2-C3-O4 0°; O2-C3-C5-C6 7°; C5-C6-C7-N8 -179°; C7-N8-C9-C10 -43°	0.082
4	C1-O2-C3-O4 -1°; O2-C3-C5-C6 0°; C5-C6-C7-N8 -180°; C7-N8-C9-C10 46°	0.083

C=CC[C@@](O)(OC)C(C)=O

conformer	shape	ΔE (eV)
1	C1-C2-C3-C4 124°; C2-C3-C4-O5 65°; C3-C4-O5-H16 -130°; C3-C4-O6-C7 -174°; C3-C4-C8-C9 -57°; hydrogen bond O5-H···O10 1.96 Å	0.000
2	C1-C2-C3-C4 124°; C2-C3-C4-O5 67°; C3-C4-O5-H16 -139°; C3-C4-O6-C7 -64°; C3-C4-C8-C9 -57°; hydrogen bond O5-H···O10 1.98 Å	0.040
3	C1-C2-C3-C4 -112°; C2-C3-C4-O5 67°; C3-C4-O5-H16 -124°; C3-C4-O6-C7 -174°; C3-C4-C8-C9 -59°; hydrogen bond O5-H···O10 1.97 Å	0.066
4	C1-C2-C3-C4 -124°; C2-C3-C4-O5 -55°; C3-C4-O5-H16 -127°; C3-C4-O6-C7 -174°; C3-C4-C8-C9 -58°; hydrogen bond O5-H···O10 1.95 Å	0.077
5	C1-C2-C3-C4 -132°; C2-C3-C4-O5 -167°; C3-C4-O5-H16 -135°; C3-C4-O6-C7 -66°; C3-C4-C8-C9 -63°; hydrogen bond O5-H···O10 1.94 Å	0.095

CO[C@@H]1CC[C@@H](S(=O)(=O)c2cc(O)cs2)[C@@H](O)[C@H](/C=N/O)C1

conformer	shape	ΔE (eV)
1	C1-O2-C3-C4 -67°; C5-C6-S7-O8 78°; C6-S7-C10-C11 -95°; C11-C12-O13-H33 -5°; C6-C16-O17-H36 -57°; hydrogen bond O17-H···O8 2.04 Å	0.000
2	C1-O2-C3-C4 -163°; C5-C6-S7-O8 81°; C6-S7-C10-C11 76°; C11-C12-O13-H33 179°; C6-C16-O17-H36 -55°; hydrogen bond O17-H···O8 1.99 Å	0.008
3	C1-O2-C3-C4 -73°; C5-C6-S7-O8 78°; C6-S7-C10-C11 72°; C11-C12-O13-H33 3°; C6-C16-O17-H36 -60°; hydrogen bond O17-H···O8 2.12 Å	0.027
4	C1-O2-C3-C4 -82°; C5-C6-S7-O8 42°; C6-S7-C10-C11 -81°; C11-C12-O13-H33 0°; C6-C16-O17-H36 65°; hydrogen bond O17-H···O9 2.02 Å	0.085
5	C1-O2-C3-C4 72°; C5-C6-S7-O8 -169°; C6-S7-C10-C11 102°; C11-C12-O13-H33 3°; C6-C16-O17-H36 -53°; hydrogen bond O17-H···O9 2.09 Å	0.141

CO[C@@H]1CC[C@@H](S(=O)(=O)c2cc(O)cs2)[C@@H](O)[C@H](/C=N\O)C1

conformer	shape	ΔE (eV)
1	C1-O2-C3-C4 -156°; C5-C6-S7-O8 57°; C6-S7-C10-C11 98°; C11-C12-O13-H33 179°; C6-C16-O17-H36 -50°; hydrogen bond O17-H···O8 2.09 Å	0.000
2	C1-O2-C3-C4 -156°; C5-C6-S7-O8 59°; C6-S7-C10-C11 100°; C11-C12-O13-H33 2°; C6-C16-O17-H36 -50°; hydrogen bond O17-H···O8 2.06 Å	0.009
3	C1-O2-C3-C4 -67°; C5-C6-S7-O8 80°; C6-S7-C10-C11 -98°; C11-C12-O13-H33 -179°; C6-C16-O17-H36 -52°; hydrogen bond O17-H···O8 1.97 Å	0.026
4	C1-O2-C3-C4 -72°; C5-C6-S7-O8 58°; C6-S7-C10-C11 99°; C11-C12-O13-H33 179°; C6-C16-O17-H36 -50°; hydrogen bond O17-H···O8 2.10 Å	0.036
5	C1-O2-C3-C4 -167°; C5-C6-S7-O8 -162°; C6-S7-C10-C11 98°; C11-C12-O13-H33 1°; C6-C16-O17-H36 -60°; hydrogen bond O17-H···O9 2.08 Å	0.066